## Calculated enthalpies of homolysis (isolated molecules, 298.15 K, ±0.02 eV)

### CCOC(=O)C(N)Cl

bond: radicals formed; enthalpy of homolysis (eV)
- C-C: methyl radical, [CH3] + [CH2]OC(=O)C(N)Cl; 3.953
- C-O: ethyl radical, [CH2]C + NC(Cl)C([O])=O; 4.040
- C-O: CC[O] + NC(Cl)[C]=O; 4.420
- C-C: CCO[C]=O + N[CH]Cl; 3.766
- C-N: CCOC(=O)[CH]Cl + amino radical, [NH2]; 3.637
- C-Cl: CCOC(=O)[CH]N + chlorine atom, [Cl]; 2.912
- C-H: [CH2]COC(=O)C(N)Cl + hydrogen atom, [H]; 4.471
- C-H: C[CH]OC(=O)C(N)Cl + hydrogen atom, [H]; 4.266
- C-H: CCOC(=O)[C](N)Cl + hydrogen atom, [H]; 3.682
- N-H: CCOC(=O)C([NH])Cl + hydrogen atom, [H]; 4.606

### FC(F)(F)c1ccc(C2=NOCC2)cc1

- C-F: fluorine atom, [F] + F[C](F)c1ccc(C2=NOCC2)cc1; 5.086
- C-C: F[C](F)F + [c]1ccc(C2=NOCC2)cc1; 4.791
- C-C: FC(F)(F)c1cc[c]cc1 + [C]1=NOCC1; 5.245
- C-H: FC(F)(F)c1[c]cc(C2=NOCC2)cc1 + hydrogen atom, [H]; 4.961
- C-H: FC(F)(F)c1c[c]c(C2=NOCC2)cc1 + hydrogen atom, [H]; 4.906
- C-H: FC(F)(F)c1ccc(C2=NO[CH]C2)cc1 + hydrogen atom, [H]; 4.045
- C-H: FC(F)(F)c1ccc(C2=NOC[CH]2)cc1 + hydrogen atom, [H]; 3.649

### O=C(O)CCc1cccc(Cl)c1

- C-O: O=[C]CCc1cccc(Cl)c1 + hydroxyl radical, [OH]; 4.753
- C-C: O=[C]O + [CH2]Cc1cccc(Cl)c1; 4.061
- C-C: [CH2]C(=O)O + [CH2]c1cccc(Cl)c1; 3.227
- C-C: [CH2]CC(=O)O + Clc1c[c]ccc1; 4.481
- C-Cl: O=C(O)CCc1c[c]ccc1 + chlorine atom, [Cl]; 4.207
- O-H: [O]C(=O)CCc1cccc(Cl)c1 + hydrogen atom, [H]; 4.771
- C-H: O=C(O)[CH]Cc1cccc(Cl)c1 + hydrogen atom, [H]; 4.090
- C-H: O=C(O)C[CH]c1cccc(Cl)c1 + hydrogen atom, [H]; 3.839
- C-H: O=C(O)CCc1[c]ccc(Cl)c1 + hydrogen atom, [H]; 4.908
- C-H: O=C(O)CCc1c[c]cc(Cl)c1 + hydrogen atom, [H]; 4.891
- C-H: O=C(O)CCc1cc[c]c(Cl)c1 + hydrogen atom, [H]; 4.973
- C-H: O=C(O)CCc1[c]c(Cl)ccc1 + hydrogen atom, [H]; 4.948